## Computed enthalpies of isomers (isolated molecules, 298.15 K, from a machine-learned potential, ±0.009 eV)

### C8H16FNSi

isomer: enthalpy above the lowest of these (eV)
C=C[C@@H](F)N/C=C\[Si](C)(C)C: 0.069
C=C[C@@H](F)N/C=C/[Si](C)(C)C: 0.000

### C10H12ClNO3S

C[S@@](=O)[C@@H](Cl)CCc1ccc([N+](=O)[O-])cc1: 0.000
C[S@@](=O)[C@H](Cl)CCc1ccc([N+](=O)[O-])cc1: 0.042

### C7H10O2S

C=C(C)[C@@H](O)/C=C/C(=O)S: 0.000
C=C(C)[C@@H](O)/C=C\C(=O)S: 0.071